Reaction energies, calculated (gas phase, 298.15 K, from a machine-learned potential, ±4 kJ/mol)

| reaction | type | heat of reaction (kJ/mol) | Gibbs energy of reaction (kJ/mol) |
| --- | --- | --- | --- |
| NNC(=NO)N1CC(NC(=O)n2cccn2)CN1 + [H][H] (hydrogen) ⇌ NNC(NO)N1CC(NC(=O)n2cccn2)CN1 | hydrogenation of the C=N bond | -31.0 | 4.3 |